Computed conformers (gas phase, atoms numbered as in the SMILES, hydrogens last, ±0.004 eV)

CN(C)[C@@H]1CC[C@H]1[SiH3]

conformer  shape              ΔE (eV)
1          C1-N2-C4-C5 170°   0.000
2          C1-N2-C4-C5 -173°  0.063
3          C1-N2-C4-C5 48°    0.079

COC(=O)[C@@H]1O[C@@H]1NC(C)=O

conformer  shape                                                                                                    ΔE (eV)
1          C1-O2-C3-O4 1°; O2-C3-C5-O6 -146°; O6-C7-N8-C9 123°; C7-N8-C9-C10 -172°; hydrogen bond N8-H···O4 2.10 Å  0.000
2          C1-O2-C3-O4 1°; O2-C3-C5-O6 -147°; O6-C7-N8-C9 127°; C7-N8-C9-C10 -178°; hydrogen bond N8-H···O4 2.10 Å  0.001
3          C1-O2-C3-O4 1°; O2-C3-C5-O6 -149°; O6-C7-N8-C9 125°; C7-N8-C9-C10 -178°; hydrogen bond N8-H···O4 2.11 Å  0.002
4          C1-O2-C3-O4 1°; O2-C3-C5-O6 -148°; O6-C7-N8-C9 122°; C7-N8-C9-C10 -174°; hydrogen bond N8-H···O4 2.11 Å  0.002
5          C1-O2-C3-O4 2°; O2-C3-C5-O6 26°; O6-C7-N8-C9 127°; C7-N8-C9-C10 -177°                                    0.096

C=C(/C=C\O)[Si](C)(C)C

conformer  shape                                                    ΔE (eV)
1          C1-C2-C3-C4 50°; C3-C4-O5-H14 1°; C1-C2-Si6-C7 122°      0.000
2          C1-C2-C3-C4 180°; C3-C4-O5-H14 -179°; C1-C2-Si6-C7 118°  0.071
3          C1-C2-C3-C4 3°; C3-C4-O5-H14 179°; C1-C2-Si6-C7 0°       0.123

C=Cc1ccc(S(=O)(=O)c2cnsn2)cc1

conformer  shape                                                     ΔE (eV)
1          C1-C2-C3-C4 -169°; C5-C6-S7-O8 -18°; C6-S7-C10-C11 -113°  0.000
2          C1-C2-C3-C4 173°; C5-C6-S7-O8 158°; C6-S7-C10-C11 -119°   0.000
3          C1-C2-C3-C4 -4°; C5-C6-S7-O8 -18°; C6-S7-C10-C11 -112°    0.001

CCC/C=C\S

conformer  shape                                                    ΔE (eV)
1          C1-C2-C3-C4 -66°; C2-C3-C4-C5 114°; C4-C5-S6-H16 177°    0.000
2          C1-C2-C3-C4 -178°; C2-C3-C4-C5 -113°; C4-C5-S6-H16 179°  0.005
3          C1-C2-C3-C4 63°; C2-C3-C4-C5 91°; C4-C5-S6-H16 164°      0.019
4          C1-C2-C3-C4 -68°; C2-C3-C4-C5 104°; C4-C5-S6-H16 -7°     0.023
5          C1-C2-C3-C4 -180°; C2-C3-C4-C5 87°; C4-C5-S6-H16 -5°     0.023

16
CCC/C=C\S conformer 1, 0.000 eV
C 0.92 -0.55 -1.53
C -0.07 -1.41 -0.76
C -0.94 -0.59 0.19
C -0.15 0.04 1.30
C 0.03 1.35 1.49
S -0.64 2.58 0.43
H 1.57 0.00 -0.85
H 0.40 0.18 -2.15
H 1.55 -1.16 -2.18
H -0.71 -1.94 -1.46
H 0.47 -2.17 -0.18
H -1.47 0.19 -0.38
H -1.71 -1.23 0.63
H 0.32 -0.64 2.00
H 0.63 1.71 2.31
H -0.19 3.62 1.13

16
CCC/C=C\S conformer 2, 0.005 eV
C -0.83 -2.33 0.17
C -0.89 -0.83 0.38
C 0.50 -0.18 0.31
C 0.45 1.29 0.58
C 0.71 2.25 -0.32
S 1.19 1.91 -1.98
H -0.21 -2.81 0.93
H -0.39 -2.57 -0.81
H -1.82 -2.78 0.21
H -1.53 -0.37 -0.37
H -1.34 -0.61 1.35
H 1.15 -0.66 1.05
H 0.94 -0.38 -0.67
H 0.16 1.61 1.57
H 0.64 3.29 -0.05
H 1.27 3.19 -2.36

16
CCC/C=C\S conformer 3, 0.019 eV
C 1.92 0.15 -0.96
C 1.07 -0.81 -0.14
C 0.26 -0.10 0.95
C -0.74 0.87 0.40
C -2.01 0.57 0.11
S -2.67 -1.06 0.30
H 2.52 -0.38 -1.70
H 1.30 0.88 -1.48
H 2.61 0.70 -0.31
H 0.38 -1.34 -0.80
H 1.71 -1.56 0.33
H -0.26 -0.85 1.56
H 0.95 0.43 1.62
H -0.42 1.89 0.21
H -2.68 1.30 -0.31
H -3.95 -0.70 0.23

16
CCC/C=C\S conformer 4, 0.023 eV
C -1.02 0.74 1.22
C -0.65 1.29 -0.15
C -0.07 0.23 -1.09
C 1.26 -0.28 -0.64
C 1.55 -1.44 -0.05
S 0.48 -2.76 0.39
H -1.38 1.52 1.88
H -0.16 0.26 1.69
H -1.81 -0.01 1.13
H -1.53 1.74 -0.62
H 0.09 2.09 -0.03
H 0.04 0.65 -2.08
H -0.79 -0.60 -1.18
H 2.10 0.39 -0.80
H 2.57 -1.67 0.21
H -0.68 -2.16 0.12

CP(C)/C=C/C#N

conformer  shape             ΔE (eV)
1          C1-P2-C4-C5 134°  0.000
2          C1-P2-C4-C5 51°   0.135

15
CP(C)/C=C/C#N conformer 1, 0.000 eV
C -1.61 -0.74 1.05
P -0.87 -0.32 -0.58
C -1.25 1.47 -0.62
C 0.87 -0.22 -0.06
C 1.85 -0.80 -0.76
C 3.22 -0.72 -0.37
N 4.34 -0.67 -0.06
H -2.69 -0.66 0.97
H -1.26 -0.06 1.83
H -1.36 -1.76 1.32
H -2.32 1.60 -0.74
H -0.75 1.94 -1.46
H -0.94 1.98 0.30
H 1.13 0.33 0.85
H 1.64 -1.36 -1.67

15
CP(C)/C=C/C#N conformer 2, 0.135 eV
C 0.40 0.97 -1.63
P -0.88 1.06 -0.31
C 0.19 1.58 1.10
C -1.06 -0.73 0.08
C -0.05 -1.56 0.35
C -0.26 -2.94 0.64
N -0.43 -4.07 0.87
H 0.70 1.99 -1.88
H 1.28 0.41 -1.32
H -0.02 0.51 -2.51
H 1.09 0.98 1.19
H 0.48 2.62 0.94
H -0.37 1.52 2.03
H -2.06 -1.13 0.07
H 0.98 -1.23 0.38